**Vibrations of C=C[C@@H](CC(C)=O)S/C=C/C, C9H14OS, computed (gas phase, harmonic)**

Frequencies (harmonic, cm-1): 37, 46, 67, 86, 99, 129, 138, 168, 200, 231, 249, 276, 328, 377, 400, 415, 505, 532, 601, 614, 722, 780, 818, 834, 922, 936, 944, 961, 987, 995, 1021, 1028, 1056, 1065, 1117, 1151, 1186, 1222, 1270, 1271, 1300, 1320, 1329, 1379, 1399, 1417, 1454, 1470, 1480, 1483, 1488, 1498, 1671, 1685, 1776, 3033, 3035, 3039, 3065, 3095, 3098, 3104, 3120, 3142, 3149, 3152, 3163, 3165, 3242
Zero-point energy: 547 kJ/mol
Entropy at 298.15 K (vibrations below 60 cm^-1 counted as 60): 489.7 J/(mol K)
Rotational constants (GHz): 0.998, 0.717, 0.532